Calculated isomers of C14H16O2 (isolated molecules, 298.15 K, ±0.011 eV)

isomer: enthalpy above the lowest of these (eV)
O=C(/C=C\Cc1ccccc1)OCC1CC1: 0.069
O=C(/C=C/Cc1ccccc1)OCC1CC1: 0.000